Calculated bond dissociation enthalpy by substituent (gas phase, 298.15 K, ±1.8 kJ/mol):

substituent	molecule	product	bond dissociation enthalpy (kJ/mol)
bromo	NC(=O)C(N)CBr	[NH]C(CBr)C(N)=O + [H]	423.4
H	CC(N)C(N)=O	CC([NH])C(N)=O + [H]	420.1
4-cyanophenyl	N#Cc1ccc(CC(N)C(N)=O)cc1	N#Cc1ccc(CC([NH])C(N)=O)cc1 + [H]	424.3
aminomethyl	NCCC(N)C(N)=O	[NH]C(CCN)C(N)=O + [H]	419.0
methyl	CCC(N)C(N)=O	CCC([NH])C(N)=O + [H]	418.3